Calculated positions (bohr) and forces (hartree/bohr, ±0.00018), distorted molecules. Atoms in the order of the SMILES, hydrogens last

CC(=O)N[C@H]1C[C@H]1C#N:

Energy above the relaxed shape: 0.0924 hartree

atom x y z Fx Fy Fz
C1 2.340 2.386 -4.013 -0.0027 -0.0019 -0.0026
C2 1.865 0.116 -2.359 0.0080 -0.0018 -0.0038
O3 3.291 -1.682 -2.251 -0.0018 0.0026 0.0032
N4 -0.332 0.182 -1.004 0.0151 0.0834 -0.0289
C5 -0.865 -1.371 0.852 -0.0619 -0.2058 -0.1322
C6 0.236 -2.162 3.059 0.0515 0.0175 0.0675
C7 -2.478 -1.262 2.950 -0.0289 0.0429 0.0504
C8 -3.027 1.354 3.435 -0.0035 0.0037 0.0238
N9 -3.456 3.479 3.718 -0.0008 0.0030 -0.0033
H10 4.362 2.718 -4.100 -0.0003 -0.0004 0.0002
H11 1.380 4.071 -3.333 0.0002 -0.0001 0.0001
H12 1.673 1.966 -5.915 0.0006 0.0006 -0.0004
H13 -1.493 1.679 -1.155 0.0041 0.0063 -0.0046
H14 -1.591 -3.594 -0.407 0.0169 0.0520 0.0339
H15 0.550 -4.043 3.777 0.0017 -0.0016 -0.0129
H16 1.650 -0.770 3.518 0.0028 0.0015 0.0222
H17 -3.944 -2.558 3.516 -0.0009 -0.0020 -0.0126

Bond to hydrogen, length, relaxed length, force on H away from its neighbour:
C1–H10 2.051 2.051 -0.0004
C1–H11 2.055 2.055 -0.0001
C1–H12 2.059 2.059 0.0001
N4–H13 1.900 1.900 0.0028
C5–H14 2.656 2.043 -0.0642
C6–H15 2.038 2.038 -0.0028
C6–H16 2.037 2.037 0.0080
C7–H17 2.037 2.037 -0.0016

O[C@H](Cc1ccccc1)CC1CC1:

Energy above the relaxed shape: 0.4230 hartree

atom x y z Fx Fy Fz
O1 -2.393 -0.438 -0.634 -0.2161 -0.0585 -0.1308
C2 -0.757 0.192 0.900 0.1899 0.0275 -0.0597
C3 1.226 -2.100 0.903 0.0402 0.1037 -0.0164
C4 2.271 -2.318 -1.856 -0.2169 -0.1402 0.2158
C5 1.460 -4.318 -3.043 -0.1271 -0.1630 -0.0976
C6 1.802 -4.970 -5.749 0.0844 0.1393 0.1132
C7 3.813 -3.097 -6.564 -0.0289 -0.1020 -0.0241
C8 4.877 -1.396 -4.873 0.0062 -0.0027 -0.0963
C9 3.901 -0.983 -2.564 0.2675 0.2560 -0.0556
C10 -1.639 0.837 3.245 0.0057 0.0361 0.1249
C11 -3.498 2.825 3.478 -0.0704 0.0739 0.0017
C12 -2.967 5.720 3.930 0.1075 0.0216 -0.1519
C13 -4.039 4.510 6.022 -0.0666 -0.0394 -0.1279
H14 -2.579 -1.194 -2.354 0.0356 0.0174 0.0427
H15 0.081 2.038 -0.048 0.0148 -0.0236 0.0258
H16 0.306 -3.691 1.688 0.0027 -0.0172 0.0106
H17 2.810 -0.976 1.783 -0.0073 -0.0361 0.0155
H18 -0.419 -5.957 -2.022 0.0622 0.0558 -0.0234
H19 1.101 -6.601 -6.415 -0.0207 -0.0491 -0.0353
H20 4.762 -3.830 -8.356 -0.0098 0.0317 0.0202
H21 6.106 -0.260 -6.018 0.0183 0.0128 0.0185
H22 5.113 0.871 -1.428 -0.0484 -0.0601 -0.0253
H23 -2.393 -0.758 4.084 -0.0211 -0.0412 0.0193
H24 -0.179 1.401 4.685 0.0037 -0.0090 -0.0216
H25 -5.164 2.558 2.223 0.0096 0.0031 0.0169
H26 -0.406 5.822 3.685 -0.0824 0.0101 0.0141
H27 -4.026 7.028 2.408 0.0276 -0.0274 0.0461
H28 -5.778 5.245 5.970 -0.0697 0.0090 0.0413
H29 -2.609 4.253 6.986 0.1093 -0.0286 0.1390

Bond to hydrogen, length, relaxed length, force on H away from its neighbour:
O1–H14 1.888 1.816 -0.0494
C2–H15 2.238 2.074 -0.0249
C3–H16 1.998 2.062 0.0166
C3–H17 2.132 2.064 -0.0181
C5–H18 2.694 2.047 -0.0862
C6–H19 1.896 2.042 0.0623
C7–H20 2.156 2.043 -0.0319
C8–H21 2.028 2.043 0.0078
C9–H22 2.489 2.046 -0.0799
C10–H23 1.954 2.066 0.0501
C10–H24 2.127 2.067 -0.0145
C11–H25 2.103 2.041 -0.0181
C12–H26 2.575 2.044 -0.0829
C12–H27 2.269 2.038 -0.0596
C13–H28 1.889 2.039 0.0665
C13–H29 1.744 2.041 0.1707

[SiH3]C/C=C\c1cccs1:

Energy above the relaxed shape: 0.0079 hartree

atom x y z Fx Fy Fz
Si1 3.540 2.767 -2.975 -0.0136 0.0098 0.0007
C2 2.214 2.812 0.360 0.0045 0.0086 -0.0038
C3 2.941 0.520 1.764 0.0134 -0.0362 0.0193
C4 1.487 -1.582 2.217 0.0316 0.0183 0.0051
C5 -1.100 -1.901 1.472 -0.0171 -0.0176 0.0117
C6 -2.457 -1.138 -0.595 0.0222 0.0088 -0.0016
C7 -4.946 -1.985 -0.597 -0.0394 0.0155 -0.0389
C8 -5.573 -3.389 1.417 0.0057 -0.0104 0.0231
S9 -3.055 -3.759 3.447 0.0051 0.0094 -0.0138
H10 2.328 0.681 -4.407 0.0036 0.0018 0.0008
H11 6.294 2.490 -2.899 0.0029 -0.0019 -0.0004
H12 2.891 5.245 -4.223 0.0030 -0.0089 0.0030
H13 3.066 4.467 1.300 -0.0060 -0.0031 -0.0034
H14 0.151 3.018 0.291 0.0048 0.0022 0.0000
H15 4.931 0.409 2.538 -0.0247 0.0041 -0.0111
H16 2.342 -3.118 3.351 -0.0066 0.0116 -0.0083
H17 -1.627 -0.049 -2.102 -0.0001 -0.0001 -0.0013
H18 -6.349 -1.462 -2.114 0.0190 -0.0083 0.0195
H19 -7.352 -4.173 1.935 -0.0083 -0.0037 -0.0007

Bond to hydrogen, length, relaxed length, force on H away from its neighbour:
Si1–H10 2.806 2.790 -0.0033
Si1–H11 2.769 2.789 0.0031
Si1–H12 2.849 2.792 -0.0097
C2–H13 2.085 2.065 -0.0064
C2–H14 2.074 2.062 -0.0046
C3–H15 2.138 2.048 -0.0272
C4–H16 2.092 2.047 -0.0157
C6–H17 2.036 2.038 0.0009
C7–H18 2.131 2.038 -0.0284
C8–H19 2.012 2.036 0.0086

C[S@](=O)[C@@H](Cl)C[C@@H]1CO1:

Energy above the relaxed shape: 0.0538 hartree

atom x y z Fx Fy Fz
C1 -5.133 1.319 0.032 -0.0181 -0.0207 -0.0030
S2 -3.037 2.016 2.449 0.0690 0.1177 -0.0565
O3 -1.570 4.662 0.989 -0.0421 -0.0681 0.0510
C4 -0.490 -0.110 1.865 -0.0008 -0.0121 0.0045
Cl5 -1.784 -2.903 3.217 0.0040 -0.0214 0.0033
C6 0.420 -0.493 -0.819 -0.0037 0.0054 -0.0023
C7 2.827 -1.996 -0.894 0.0008 -0.0013 0.0020
C8 5.281 -0.727 -0.832 0.0006 -0.0002 0.0004
O9 4.293 -1.737 -3.139 -0.0015 0.0003 0.0006
H10 -6.700 2.643 0.157 0.0018 0.0000 0.0027
H11 -4.350 1.345 -1.867 0.0060 0.0025 0.0056
H12 -5.749 -0.561 0.584 -0.0111 -0.0054 -0.0095
H13 1.052 0.488 3.090 -0.0031 0.0035 0.0002
H14 0.762 1.371 -1.638 -0.0012 -0.0001 0.0015
H15 -1.031 -1.444 -1.928 -0.0002 -0.0004 -0.0001
H16 2.717 -3.917 -0.190 0.0002 -0.0002 -0.0002
H17 5.334 1.317 -0.744 -0.0001 0.0003 -0.0001
H18 6.914 -1.712 -0.093 -0.0004 0.0002 -0.0002

Bond to hydrogen, length, relaxed length, force on H away from its neighbour:
C1–H10 2.055 2.055 -0.0012
C1–H11 2.054 2.054 -0.0029
C1–H12 2.054 2.054 0.0057
C4–H13 2.058 2.058 -0.0012
C6–H14 2.065 2.065 -0.0009
C6–H15 2.059 2.059 0.0004
C7–H16 2.049 2.049 0.0001
C8–H17 2.047 2.047 0.0003
C8–H18 2.045 2.045 -0.0005

C#CC/C(O)=C\Cl:

Energy above the relaxed shape: 0.3011 hartree

atom x y z Fx Fy Fz
C1 2.087 -4.668 -1.064 -0.2837 0.3317 0.1265
C2 -0.020 -3.081 -0.410 0.2489 -0.2657 -0.0946
C3 -1.134 -0.989 0.060 -0.1253 0.1270 0.1096
C4 0.093 1.371 0.571 0.0925 0.1318 -0.0145
O5 2.889 1.096 1.454 -0.1780 0.3673 0.1032
C6 -0.480 4.184 -0.217 -0.0860 -0.1997 -0.0204
Cl7 -3.885 4.841 -1.189 0.0567 -0.0076 0.0181
H8 2.872 -6.045 -1.573 0.1162 -0.2064 -0.0735
H9 -2.789 -0.440 -0.833 -0.0318 0.0019 -0.0467
H10 -2.564 -1.179 1.973 0.0380 -0.0047 -0.0265
H11 3.251 -0.234 0.986 0.1000 -0.3572 -0.1234
H12 0.598 5.391 0.647 0.0525 0.0815 0.0421

Bond to hydrogen, length, relaxed length, force on H away from its neighbour:
C1–H8 1.665 2.006 0.2480
C3–H9 1.959 2.056 0.0487
C3–H10 2.396 2.064 -0.0435
O5–H11 1.456 1.821 0.3909
C6–H12 1.835 2.036 0.1043

O=C(O)C[C@H]1CC[C@H]1CCl:

Energy above the relaxed shape: 0.2220 hartree

atom x y z Fx Fy Fz
O1 -3.587 -0.476 -3.367 0.0342 -0.0092 0.0062
C2 -1.665 0.707 -3.925 -0.1701 0.0333 -0.0477
O3 -1.994 2.317 -5.938 0.1228 0.0085 0.0341
C4 0.513 0.951 -2.502 0.0424 0.0140 -0.0581
C5 0.603 -0.918 -0.732 0.0994 -0.2259 0.0898
C6 3.400 -1.225 0.919 -0.0613 -0.0196 0.0264
C7 1.585 -1.621 3.314 0.0723 -0.1386 0.0097
C8 -0.631 -1.426 1.974 -0.0542 0.1992 -0.0925
C9 -2.010 1.370 2.392 0.0505 -0.0917 0.1900
Cl10 -0.046 3.951 3.188 0.0298 0.0111 0.0049
H11 -3.506 2.409 -6.699 -0.0754 -0.0133 -0.0213
H12 1.914 0.777 -3.998 0.0189 -0.0008 0.0080
H13 0.901 2.525 -1.464 -0.0019 0.0661 0.0086
H14 0.741 -3.138 -1.547 -0.0148 0.0597 0.0059
H15 4.873 -2.721 0.703 -0.0147 0.0201 -0.0091
H16 3.900 0.552 1.476 0.0398 0.0521 -0.0075
H17 1.988 -1.043 5.162 0.0020 0.0286 0.0203
H18 1.469 -3.798 3.672 0.0179 0.0240 0.0006
H19 -2.154 -2.491 1.793 -0.0598 -0.0627 0.0064
H20 -2.868 2.207 1.072 -0.0893 0.0403 -0.1069
H21 -3.065 1.160 4.503 0.0116 0.0046 -0.0677

Bond to hydrogen, length, relaxed length, force on H away from its neighbour:
O3–H11 1.695 1.823 0.0761
C4–H12 2.057 2.063 0.0071
C4–H13 1.925 2.063 0.0583
C5–H14 2.369 2.062 -0.0588
C6–H15 2.111 2.056 -0.0236
C6–H16 1.928 2.056 0.0562
C7–H17 1.978 2.057 0.0277
C7–H18 2.209 2.055 -0.0245
C8–H19 1.867 2.061 0.0839
C9–H20 1.783 2.052 0.1410
C9–H21 2.369 2.053 -0.0659

C#CCOCOC[SiH3]:

Energy above the relaxed shape: 0.0432 hartree

atom x y z Fx Fy Fz
C1 3.051 3.450 5.839 0.0006 -0.0002 0.0003
C2 2.984 1.799 4.274 -0.0015 0.0009 -0.0024
C3 2.881 -0.192 2.347 -0.0051 0.0022 -0.0005
O4 2.951 0.787 -0.150 0.0365 -0.0380 -0.0130
C5 0.858 1.878 -1.061 -0.0336 0.1120 0.1401
O6 -1.393 0.674 -0.880 0.0004 -0.0293 -0.0265
C7 -1.354 -1.098 -2.913 -0.0170 -0.0169 -0.0063
Si8 -4.279 -3.095 -2.678 -0.0003 -0.0023 -0.0020
H9 3.129 4.902 7.221 -0.0001 0.0001 0.0003
H10 4.524 -1.414 2.518 -0.0005 0.0009 -0.0010
H11 1.183 -1.329 2.624 0.0001 0.0001 -0.0001
H12 1.190 3.002 -2.623 0.0101 0.0043 -0.0456
H13 0.400 3.624 0.630 0.0114 -0.0335 -0.0445
H14 -1.289 -0.095 -4.725 -0.0004 0.0002 0.0006
H15 0.339 -2.280 -2.812 -0.0003 -0.0005 0.0004
H16 -6.555 -1.497 -2.834 0.0002 0.0002 0.0001
H17 -4.272 -4.914 -4.794 -0.0005 -0.0003 0.0000
H18 -4.275 -4.489 -0.265 0.0001 0.0002 0.0001

Bond to hydrogen, length, relaxed length, force on H away from its neighbour:
C1–H9 2.006 2.006 0.0003
C3–H10 2.055 2.055 -0.0010
C3–H11 2.062 2.062 -0.0002
C5–H12 1.953 2.063 0.0407
C5–H13 2.473 2.062 -0.0562
C7–H14 2.072 2.072 -0.0004
C7–H15 2.067 2.067 0.0001
Si8–H16 2.785 2.785 -0.0001
Si8–H17 2.790 2.790 0.0002
Si8–H18 2.787 2.787 0.0000

N#CCCNC(=O)[C@H](N)c1ccc([N+](=O)[O-])cc1:

Energy above the relaxed shape: 0.0297 hartree

atom x y z Fx Fy Fz
N1 5.397 -5.188 6.559 -0.0319 -0.0223 -0.0433
C2 4.053 -6.071 4.999 0.0184 0.0200 0.0436
C3 2.103 -7.076 3.256 0.0071 0.0298 0.0068
C4 -0.244 -5.306 3.114 0.0203 0.0181 0.0221
N5 0.520 -2.663 2.594 -0.0170 -0.0720 -0.0280
C6 1.477 -2.157 0.340 0.0203 0.0467 -0.0305
O7 1.646 -3.555 -1.492 -0.0047 -0.0074 0.0124
C8 2.397 0.703 -0.019 -0.0379 -0.0125 0.0548
N9 2.922 1.798 2.556 0.0051 -0.0830 -0.0090
C10 0.238 2.108 -1.281 0.0160 -0.0010 0.0028
C11 0.150 1.955 -3.894 -0.0270 0.0125 -0.0119
C12 -1.849 3.248 -5.189 0.0569 -0.0387 -0.0123
C13 -3.498 4.585 -3.818 -0.0356 0.0305 -0.0127
N14 -5.515 6.047 -5.209 -0.0064 0.0064 0.0677
O15 -7.017 7.321 -3.909 0.0177 -0.0136 -0.0128
O16 -5.561 5.859 -7.430 -0.0024 -0.0019 -0.0508
C17 -3.397 4.790 -1.253 -0.0025 0.0023 0.0288
C18 -1.565 3.552 0.088 0.0269 -0.0219 0.0003
H19 1.577 -8.913 3.862 -0.0048 -0.0175 0.0041
H20 3.016 -7.156 1.444 -0.0019 -0.0035 -0.0119
H21 -1.264 -5.260 4.929 0.0045 -0.0040 -0.0084
H22 -1.458 -5.963 1.643 -0.0079 -0.0032 -0.0096
H23 0.638 -1.463 3.944 0.0055 0.0365 0.0344
H24 4.017 0.556 -1.159 0.0192 0.0022 -0.0192
H25 4.563 0.955 3.235 -0.0173 0.0118 -0.0055
H26 3.200 3.569 2.441 0.0113 0.0626 -0.0048
H27 1.502 0.824 -4.980 -0.0056 0.0064 0.0074
H28 -1.803 3.123 -7.223 -0.0097 0.0045 0.0000
H29 -4.710 5.894 -0.212 -0.0124 0.0087 -0.0002
H30 -1.413 3.590 2.163 -0.0042 0.0034 -0.0141

Bond to hydrogen, length, relaxed length, force on H away from its neighbour:
C3–H19 2.005 2.059 0.0185
C3–H20 2.031 2.057 0.0099
C4–H21 2.082 2.055 -0.0096
C4–H22 2.017 2.057 0.0128
N5–H23 1.810 1.902 0.0502
C8–H24 1.986 2.065 0.0265
N9–H25 1.966 1.913 -0.0214
N9–H26 1.796 1.912 0.0638
C11–H27 2.070 2.043 -0.0110
C12–H28 2.038 2.040 -0.0005
C17–H29 2.007 2.038 0.0128
C18–H30 2.081 2.041 -0.0143